# Computed isomers (gas phase, 298.15 K)

## C6H5NO3S (±0.5 kcal/mol)

isomer: enthalpy above the lowest of these (kcal/mol)
NC(=O)c1cscc1C(=O)O: 0.0
CS(=O)(=O)c1cocc1C#N: 60.6
CS(=O)(=O)c1ccc(C#N)o1: 63.9
C#Cc1nc(S(C)(=O)=O)co1: 93.4
CC(=O)c1ccc([N+](=O)[O-])s1: 93.5
C#Cc1coc(S(C)(=O)=O)n1: 95.0
CC(=O)c1cscc1[N+](=O)[O-]: 96.4
C#Cc1cc(S(C)(=O)=O)on1: 119.4

## C9H15NO2 (±0.2 kcal/mol)

C=CC[C@@H](O)/C=C\C(=O)N(C)C: 0.0
C=CC[C@@H](O)/C=C/C(=O)N(C)C: 0.8

## C9H16NP (±0.2 kcal/mol)

CP(C)[C@H]1CC[C@H](C#N)CC1: 0.0
CP(C)[C@H]1CC[C@@H](C#N)CC1: 0.3